**Calculated bonds broken and formed (isolated molecules, 298.15 K, bond dissociation enthalpies in kcal/mol, ±0.5 kcal/mol)**

C#CCCOCC(C)C + hydrogen bromide (Br) -> CC(C)COCBr + propyne (C#CC)
Broken: C-C in C#CCCOCC(C)C 75.9, Br-H in hydrogen bromide (Br) 87.2
Formed: C-Br in CC(C)COCBr 69.5, C-H in propyne (C#CC) 91.5
ΔH = 163.1 - 161.0 = 2.1 kcal/mol

methylcyclopentane (CC1CCCC1) + hydrogen fluoride (F) -> CC1CCC(F)C1 + hydrogen ([H][H])
Broken: C-H in methylcyclopentane (CC1CCCC1) 96.2, F-H in hydrogen fluoride (F) 136.3
Formed: C-F in CC1CCC(F)C1 112.9, H-H in hydrogen ([H][H]) 104.1
ΔH = 232.5 - 217.0 = 15.5 kcal/mol